**Calculated heats of reaction (isolated molecules, 298.15 K, ±0.019 to 0.05 eV)**

reaction                                                                                                                           type                                heat of reaction (eV)  ΔG (eV)
CCc1ccc2nc(Br)[nH]c2c1 + chlorine (ClCl) -> ClCCc1ccc2nc(Br)[nH]c2c1 + hydrogen chloride (Cl)                                      chlorination of a saturated carbon  -1.251                 -1.223
CCc1ccc2nc(Br)[nH]c2c1 + hydrogen chloride (Cl) -> CCc1ccc2nc(Cl)[nH]c2c1 + hydrogen bromide (Br)                                  exchange of bromine for chlorine    0.028                  0.028
C[Si](C)(CCNC1CNC2NCCC12)c1oc(NCNN)cc1F + chlorine (ClCl) -> C[Si](C)(CCNC1C(Cl)NC2NCCC21)c1oc(NCNN)cc1F + hydrogen chloride (Cl)  chlorination of a saturated carbon  -1.316                 -1.323
Fc1ccc(CCC(Br)OC(F)(F)F)cc1 + ammonia (N) -> NC(CCc1ccc(F)cc1)OC(F)(F)F + hydrogen bromide (Br)                                    exchange of bromine for amino       -0.191                 -0.173
Fc1ccc(CCC(Br)OC(F)(F)F)cc1 + chlorine (ClCl) -> Fc1ccc(CCC(Br)OC(F)(F)F)c(Cl)c1 + hydrogen chloride (Cl)                          chlorination of the aromatic ring   -1.269                 -1.227
CC#CCBr + chlorine (ClCl) -> CC#CC(Cl)Br + hydrogen chloride (Cl)                                                                  chlorination of a saturated carbon  -1.016                 -0.996
CC#CCBr + hydrogen chloride (Cl) -> CC#CCCl + hydrogen bromide (Br)                                                                exchange of bromine for chlorine    0.121                  0.120